Tautomeric equilibria, calculated (gas phase, 298.15 K, machine-learned potential, ±1.7 kJ/mol)

| tautomer A | tautomer B | ΔH (A to B) (kJ/mol) | ΔG (A to B) (kJ/mol) | B at equilibrium (%) |
| --- | --- | --- | --- | --- |
| N=c1cc[nH]cc1C=O | Nc1ccncc1C=O | -79.9 | -80.2 | >99 |
| N=C1C=CN=CC1C=O | Nc1ccncc1C=O | -159.9 | -156.7 | >99 |
| N=c1cc[nH]cc1F | Nc1ccncc1F | -78.8 | -78.0 | >99 |
| N=c1cc[nH]cc1N | Nc1ccncc1N | -56.2 | -56.0 | >99 |
| O=CC1C=CN=CC1=O | O=Cc1ccncc1O | -127.0 | -121.1 | >99 |